Relaxed molecules, calculated positions (Å). Atoms in the order of the SMILES, hydrogens last

## COCC[C@@](N)(O)c1cccs1

Bonds of each atom but hydrogen, with their lengths:
C1: O2 1.412, H13 1.087, H14 1.092, H15 1.093
O2: C1 1.412, C3 1.421
C3: O2 1.421, C4 1.512, H16 1.096, H17 1.094
C4: C3 1.512, C5 1.536, H18 1.089, H19 1.092
C5: C4 1.536, N6 1.441, O7 1.421, C8 1.511
N6: C5 1.441, H20 1.013, H21 1.012
O7: C5 1.421, H22 0.967
C8: C5 1.511, C9 1.366, S12 1.721
C9: C8 1.366, C10 1.424, H23 1.078
C10: C9 1.424, C11 1.365, H24 1.078
C11: C10 1.365, S12 1.713, H25 1.077
S12: C8 1.721, C11 1.713

Aromatic bonds: C8:C9, C8:S12, C9:C10, C10:C11, C11:S12

atom x y z
C1 -0.344 -2.928 -1.014
O2 0.406 -1.748 -1.208
C3 1.079 -1.354 -0.020
C4 1.726 -0.004 -0.235
C5 0.738 1.126 -0.563
N6 1.467 2.369 -0.561
O7 0.159 0.907 -1.842
C8 -0.355 1.209 0.477
C9 -1.665 0.843 0.346
C10 -2.400 0.980 1.558
C11 -1.628 1.444 2.583
S12 -0.015 1.729 2.082
H13 -0.804 -3.181 -1.966
H14 0.302 -3.749 -0.696
H15 -1.121 -2.775 -0.261
H16 1.839 -2.102 0.232
H17 0.362 -1.304 0.805
H18 2.265 0.266 0.672
H19 2.446 -0.064 -1.054
H20 2.154 2.345 -1.305
H21 0.828 3.126 -0.769
H22 0.018 -0.046 -1.930
H23 -2.079 0.502 -0.589
H24 -3.450 0.755 1.657
H25 -1.924 1.654 3.597

## OC[C@@H]1CC[C@@H]1B(O)O

Bonds of each atom but hydrogen, with their lengths:
O1: C2 1.432, H10 0.960
C2: O1 1.432, C3 1.507, H11 1.094, H12 1.089
C3: C2 1.507, C4 1.544, C6 1.561, H13 1.094
C4: C3 1.544, C5 1.544, H14 1.087, H15 1.091
C5: C4 1.544, C6 1.552, H16 1.086, H17 1.088
C6: C3 1.561, C5 1.552, B7 1.582, H18 1.094
B7: C6 1.582, O8 1.366, O9 1.359
O8: B7 1.366, H19 0.959
O9: B7 1.359, H20 0.968

atom x y z
O1 2.158 1.344 0.157
C2 1.798 -0.042 0.195
C3 0.467 -0.272 0.864
C4 -0.217 -1.639 0.647
C5 -1.577 -0.910 0.597
C6 -0.818 0.411 0.300
B7 -0.804 0.879 -1.211
O8 -1.836 0.493 -2.018
O9 0.155 1.684 -1.740
H10 2.172 1.678 1.057
H11 2.585 -0.619 0.689
H12 1.760 -0.353 -0.848
H13 0.555 -0.064 1.934
H14 -0.072 -2.408 1.402
H15 0.045 -2.046 -0.331
H16 -2.294 -1.242 -0.148
H17 -2.054 -0.893 1.575
H18 -1.154 1.268 0.891
H19 -1.744 0.875 -2.893
H20 0.877 1.858 -1.119

## N#Cc1ccc(OP(=O)(O)O)o1

Bonds of each atom but hydrogen, with their lengths:
N1: C2 1.159
C2: N1 1.159, C3 1.414
C3: C2 1.414, C4 1.358, O12 1.370
C4: C3 1.358, C5 1.427, H13 1.075
C5: C4 1.427, C6 1.356, H14 1.074
C6: C5 1.356, O7 1.348, O12 1.342
O7: C6 1.348, P8 1.599
P8: O7 1.599, O9 1.452, O10 1.569, O11 1.566
O9: P8 1.452
O10: P8 1.569, H15 0.961
O11: P8 1.566, H16 0.962
O12: C3 1.370, C6 1.342

Double bond: P8=O9
Triple bond: N1#C2
Aromatic bonds: C3:C4, C3:O12, C4:C5, C5:C6, C6:O12

atom x y z
N1 4.609 0.446 -1.505
C2 3.515 0.540 -1.134
C3 2.191 0.690 -0.660
C4 1.600 1.649 0.099
C5 0.233 1.266 0.246
C6 0.127 0.100 -0.439
O7 -0.894 -0.738 -0.707
P8 -2.028 -0.990 0.392
O9 -2.623 0.204 0.965
O10 -1.295 -1.954 1.390
O11 -2.976 -1.950 -0.404
O12 1.286 -0.282 -0.997
H13 2.084 2.524 0.494
H14 -0.561 1.769 0.766
H15 -1.557 -1.793 2.300
H16 -3.713 -1.480 -0.806

## N#C[C@@](O)(CC1CCC1)B(O)O

Bonds of each atom but hydrogen, with their lengths:
N1: C2 1.158
C2: N1 1.158, C3 1.475
C3: C2 1.475, O4 1.432, C5 1.536, B10 1.604
O4: C3 1.432, H13 0.960
C5: C3 1.536, C6 1.516, H14 1.091, H15 1.094
C6: C5 1.516, C7 1.552, C9 1.545, H16 1.092
C7: C6 1.552, C8 1.543, H17 1.091, H18 1.091
C8: C7 1.543, C9 1.545, H19 1.087, H20 1.088
C9: C6 1.545, C8 1.545, H21 1.087, H22 1.091
B10: C3 1.604, O11 1.353, O12 1.350
O11: B10 1.353, H23 0.959
O12: B10 1.350, H24 0.963

Triple bond: N1#C2

atom x y z
N1 0.288 -3.137 -1.002
C2 0.698 -2.164 -0.526
C3 1.203 -0.911 0.065
O4 1.834 -0.123 -0.950
C5 0.045 -0.160 0.739
C6 -1.103 0.184 -0.189
C7 -0.930 1.284 -1.270
C8 -2.380 1.726 -0.983
C9 -2.269 1.019 0.386
B10 2.360 -1.237 1.127
O11 2.034 -1.968 2.218
O12 3.606 -0.754 0.933
H13 1.174 0.149 -1.592
H14 -0.319 -0.775 1.564
H15 0.456 0.757 1.171
H16 -1.498 -0.724 -0.650
H17 -0.692 0.978 -2.290
H18 -0.215 2.041 -0.944
H19 -2.596 2.791 -0.991
H20 -3.084 1.212 -1.634
H21 -3.136 0.485 0.765
H22 -1.907 1.706 1.152
H23 2.784 -2.115 2.798
H24 3.648 -0.265 0.104